Heats of reaction, calculated (gas phase, 298.15 K, machine-learned potential, ±0.03 eV)

reaction	type	heat of reaction (eV)
N#Cc1ccc(-c2ccc(C(F)(F)F)[nH]2)cc1 + water, O = NC(=O)c1ccc(-c2ccc(C(F)(F)F)[nH]2)cc1	addition of water to the C≡N bond	-0.771
N#Cc1ccc(-c2ccc(C3CO3)[nH]2)cc1 + chlorine, ClCl = N#Cc1ccc(-c2ccc(C3OC3Cl)[nH]2)cc1 + hydrogen chloride, Cl	chlorination of a saturated carbon	-1.318
N#Cc1ccc(C2CC2)[nH]1 + chlorine, ClCl = N#Cc1ccc(C2CC2Cl)[nH]1 + hydrogen chloride, Cl	chlorination of a saturated carbon	-1.200
N#Cc1ccc(Cc2ccccc2)[nH]1 + nitric acid, O[N+](=O)[O-] = N#Cc1ccc(Cc2ccc([N+](=O)[O-])cc2)[nH]1 + water, O	nitration of the aromatic ring with nitric acid	-1.285
N#Cc1ccc(N)[nH]1 + methane, C = hydrogen cyanide, C#N + Cc1ccc(N)[nH]1	exchange of groups with methane	0.431
N#Cc1ccc(O)[nH]1 + chlorine, ClCl = N#Cc1[nH]c(O)cc1Cl + hydrogen chloride, Cl	chlorination of the aromatic ring	-1.121